**Computed enthalpies of isomers of C6H6F3NO2S (gas phase, 298.15 K, from a machine-learned potential, ±0.01 eV)**

isomer,relative enthalpy (eV)
CS[C@H]1C(=O)NC(=O)[C@@H]1C(F)(F)F,0.000
CS[C@H]1C(=O)NC(=O)[C@H]1C(F)(F)F,0.156